Computed bonds broken and formed (gas phase, 298.15 K, bond dissociation enthalpies in kJ/mol, machine-learned potential, ±1.9 kJ/mol)

CN=C(C)COC + hydrogen chloride (Cl) → chloromethane (CCl) + CN=CCOC
Broken: C-C in CN=C(C)COC 368.9, Cl-H in hydrogen chloride (Cl) 431.1
Formed: C-Cl in chloromethane (CCl) 349.7, C-H in CN=CCOC 405.6
ΔH = 800.0 - 755.3 = 44.7 kJ/mol